Effects of one substituent, computed (isolated molecules, 298.15 K, ±1.8 kJ/mol)

**Addition of hydrogen cyanide to the carbonyl group with C#N**

substituent,molecule,product,reaction enthalpy (kJ/mol)
carboxymethyl,CCC(=O)CC(=O)O,CCC(O)(C#N)CC(=O)O,-57
methoxymethyl,CCC(=O)COC,CCC(O)(C#N)COC,-56
H,CCC=O,CCC(O)C#N,-54
fluoromethyl,CCC(=O)CF,CCC(O)(C#N)CF,-48
carboxy,CCC(=O)C(=O)O,CCC(O)(C#N)C(=O)O,-48
hydroxymethyl,CCC(=O)CO,CCC(O)(C#N)CO,-47
2-hydroxyethyl,CCC(=O)CCO,CCC(O)(C#N)CCO,-46
ethyl,CCC(=O)CC,CCC(O)(C#N)CC,-45
vinyl,C=CC(=O)CC,C=CC(O)(C#N)CC,-40

**Bond dissociation enthalpy**

substituent,molecule,product,bond dissociation enthalpy (kJ/mol)
carboxy,CC(=O)CCC(=O)C(=O)O,[CH2]C(C)=O + [CH2]C(=O)C(=O)O,329
formyl,CC(=O)CCC(=O)C=O,[CH2]C(C)=O + [CH2]C(=O)C=O,330
H,CC(=O)CCC=O,[CH2]C(C)=O + [CH2]C=O,330
hydroxymethyl,CC(=O)CCC(=O)CO,[CH2]C(C)=O + [CH2]C(=O)CO,337
4-cyanophenyl,CC(=O)CCC(=O)c1ccc(C#N)cc1,[CH2]C(C)=O + [CH2]C(=O)c1ccc(C#N)cc1,338
chloro,CC(=O)CCC(=O)Cl,[CH2]C(C)=O + [CH2]C(=O)Cl,340
2-hydroxyethyl,CC(=O)CCC(=O)CCO,[CH2]C(C)=O + [CH2]C(=O)CCO,342
fluoro,CC(=O)CCC(=O)F,[CH2]C(C)=O + [CH2]C(=O)F,342
hydroxy,CC(=O)CCC(=O)O,[CH2]C(C)=O + [CH2]C(=O)O,344
methoxy,COC(=O)CCC(C)=O,[CH2]C(=O)OC + [CH2]C(C)=O,344
amino,CC(=O)CCC(N)=O,[CH2]C(C)=O + [CH2]C(N)=O,347
dimethylamino,CC(=O)CCC(=O)N(C)C,[CH2]C(C)=O + [CH2]C(=O)N(C)C,350

substituent,molecule,product,bond dissociation enthalpy (kJ/mol)
H,COC(=O)CC=O,[CH2]C(=O)OC + [CH]=O,325
methyl,COC(=O)CC(C)=O,[CH2]C(=O)OC + C[C]=O,326
phenyl,COC(=O)CC(=O)c1ccccc1,[CH2]C(=O)OC + O=[C]c1ccccc1,329
acetyl,COC(=O)CC(=O)C(C)=O,[CH2]C(=O)OC + CC(=O)[C]=O,332
chloromethyl,COC(=O)CC(=O)CCl,[CH2]C(=O)OC + O=[C]CCl,332
chloro,COC(=O)CC(=O)Cl,[CH2]C(=O)OC + O=[C]Cl,333
benzyl,COC(=O)CC(=O)Cc1ccccc1,[CH2]C(=O)OC + O=[C]Cc1ccccc1,334
carboxymethyl,COC(=O)CC(=O)CC(=O)O,[CH2]C(=O)OC + O=[C]CC(=O)O,338
cyanomethyl,COC(=O)CC(=O)CC#N,[CH2]C(=O)OC + N#CC[C]=O,343
hydroxy,COC(=O)CC(=O)O,[CH2]C(=O)OC + O=[C]O,363